**Calculated reaction energies (gas phase, 298.15 K, ±3 kJ/mol)**

| reaction | type | ΔH (kJ/mol) | Gibbs energy of reaction (kJ/mol) |
| --- | --- | --- | --- |
| COCCC(N=O)SC + hydrogen peroxide, OO = COCCC(N=O)S(C)=O + water, O | oxidation of the sulfur atom with hydrogen peroxide | -199 | -194 |
| COCCC(N=O)SC + chlorine, ClCl = COCCC(N=O)SCCl + hydrogen chloride, Cl | chlorination of a saturated carbon | -112 | -109 |